Computed conformers (isolated molecules, atoms numbered as in the SMILES, hydrogens last, machine-learned potential, ±0.4 kJ/mol)

**CN[C@@H]1C[C@@H](C)[C@@H](P(C)C)c2n[nH]cc21**

conformer: shape | relative energy (kJ/mol)
1: C1-N2-C3-C4 -62°; C5-C7-P8-C9 -59° | 0.00
2: C1-N2-C3-C4 -82°; C5-C7-P8-C9 99° | 1.03
3: C1-N2-C3-C4 -174°; C5-C7-P8-C9 100° | 1.61
4: C1-N2-C3-C4 -82°; C5-C7-P8-C9 165° | 3.90
5: C1-N2-C3-C4 56°; C5-C7-P8-C9 97° | 4.51

**CN[C@@H]1C[C@H](C)[C@@H](P(C)C)c2n[nH]cc21**

1: C1-N2-C3-C4 -64°; C5-C7-P8-C9 -169° | 0.00
2: C1-N2-C3-C4 51°; C5-C7-P8-C9 -170° | 3.80
3: C1-N2-C3-C4 -160°; C5-C7-P8-C9 -170° | 6.54
4: C1-N2-C3-C4 -73°; C5-C7-P8-C9 -169° | 6.55
5: C1-N2-C3-C4 63°; C5-C7-P8-C9 -170° | 7.83

**CN[C@@H]1C[C@H](C)[C@H](P(C)C)c2n[nH]cc21**

1: C1-N2-C3-C4 -58°; C5-C7-P8-C9 -99° | 0.00
2: C1-N2-C3-C4 -58°; C5-C7-P8-C9 -166° | 2.98
3: C1-N2-C3-C4 71°; C5-C7-P8-C9 -101° | 5.96
4: C1-N2-C3-C4 -165°; C5-C7-P8-C9 -101° | 5.97
5: C1-N2-C3-C4 -59°; C5-C7-P8-C9 159° | 9.56

**COCC(=O)[C@@H]1CCc2cnncc2C1**

1: C1-O2-C3-C4 180°; O2-C3-C4-O5 169°; C3-C4-C6-C7 -72° | 0.00
2: C1-O2-C3-C4 178°; O2-C3-C4-O5 163°; C3-C4-C6-C7 -68° | 0.10
3: C1-O2-C3-C4 -180°; O2-C3-C4-O5 -166°; C3-C4-C6-C7 -170° | 1.56
4: C1-O2-C3-C4 -80°; O2-C3-C4-O5 158°; C3-C4-C6-C7 -66° | 2.59
5: C1-O2-C3-C4 -72°; O2-C3-C4-O5 -5°; C3-C4-C6-C7 -94° | 6.51

**CC(=O)OCO[SiH2]Oc1ccccc1**

1: C1-C2-O4-C5 -177°; C2-O4-C5-O6 81°; O4-C5-O6-Si7 67°; C5-O6-Si7-O8 -63°; O6-Si7-O8-C9 -51° | 0.00
2: C1-C2-O4-C5 -176°; C2-O4-C5-O6 86°; O4-C5-O6-Si7 -94°; C5-O6-Si7-O8 111°; O6-Si7-O8-C9 -60° | 4.05
3: C1-C2-O4-C5 177°; C2-O4-C5-O6 85°; O4-C5-O6-Si7 54°; C5-O6-Si7-O8 -102°; O6-Si7-O8-C9 74° | 4.56
4: C1-C2-O4-C5 175°; C2-O4-C5-O6 -83°; O4-C5-O6-Si7 -49°; C5-O6-Si7-O8 -47°; O6-Si7-O8-C9 -66° | 9.92
5: C1-C2-O4-C5 -179°; C2-O4-C5-O6 -179°; O4-C5-O6-Si7 -54°; C5-O6-Si7-O8 -44°; O6-Si7-O8-C9 -68° | 13.02

**CC[C@@H]1C[C@@H](Br)CC[C@@H]1N**

1: C1-C2-C3-C4 -69°; C8-C9-N10-H25 56°; C2 on C3 equatorial; Br6 on C5 axial; N10 on C9 axial | 0.00
2: C1-C2-C3-C4 -177°; C8-C9-N10-H25 173°; C2 on C3 equatorial; Br6 on C5 axial; N10 on C9 axial | 5.33
3: C1-C2-C3-C4 -60°; C8-C9-N10-H25 59°; C2 on C3 axial; Br6 on C5 equatorial; N10 on C9 equatorial | 6.94
4: C1-C2-C3-C4 -140°; C8-C9-N10-H25 56°; C2 on C3 axial; Br6 on C5 equatorial; N10 on C9 equatorial | 11.17
5: C1-C2-C3-C4 40°; C8-C9-N10-H25 169°; C2 on C3 equatorial; Br6 on C5 axial; N10 on C9 axial | 17.59